Reaction enthalpies from bond strengths (computed, isolated molecules, 298.15 K, bond dissociation enthalpies in kcal/mol, ±0.6 kcal/mol):

CC(=O)C(N)C(=O)NCC(N)=O + F (hydrogen fluoride) → NF + CC(=O)CC(=O)NCC(N)=O: ΔH 55.3 kcal/mol
  broken: N-C in CC(=O)C(N)C(=O)NCC(N)=O 79.8, F-H in F (hydrogen fluoride) 136.3
  formed: N-F in NF 69.7, C-H in CC(=O)CC(=O)NCC(N)=O 91.1